Computed tautomers (gas phase, 298.15 K, ±1.4 kJ/mol)

tautomer A              tautomer B              ΔH (A to B) (kJ/mol)  ΔG (A to B) (kJ/mol)
COC(O)=C(N)O            COC(=O)C(N)O            -107                  -107
COC(O)C(=N)O            COC(=O)C(N)O            -46                   -48
COC(O)C(N)=O            COC(=O)C(N)O            9                     8
COC(O)=C1CN(C2CC2)CCO1  COC(=O)C1CN(C2CC2)CCO1  -111                  -108